Reaction enthalpies from bond strengths (computed, gas phase, 298.15 K, bond dissociation enthalpies in kJ/mol, ±2 kJ/mol)

CCc1cc(O)n[nH]1 + Cl -> CCc1[nH]nc(O)c1Cl + [H][H]
Broken: C-H in CCc1cc(O)n[nH]1 509.0, Cl-H in Cl 431.1
Formed: C-Cl in CCc1[nH]nc(O)c1Cl 429.3, H-H in [H][H] 435.4
ΔH = 940.1 - 864.7 = 75.4 kJ/mol

CCc1cc(OC(C)=O)[nH]n1 + BrBr -> CC(=O)Oc1cc(Br)n[nH]1 + CCBr
Broken: C-C in CCc1cc(OC(C)=O)[nH]n1 452.2, Br-Br in BrBr 192.5
Formed: C-Br in CC(=O)Oc1cc(Br)n[nH]1 353.6, C-Br in CCBr 296.5
ΔH = 644.7 - 650.1 = -5.4 kJ/mol

CCc1cc(OC)n[nH]1 + N -> COc1cc(CN)[nH]n1 + C
Broken: C-C in CCc1cc(OC)n[nH]1 324.2, N-H in N 448.6
Formed: C-N in COc1cc(CN)[nH]n1 312.0, C-H in C 438.0
ΔH = 772.8 - 750.0 = 22.8 kJ/mol

CCc1cc(SC)[nH]n1 + [H][H] -> CCc1cc(S)[nH]n1 + C
Broken: S-C in CCc1cc(SC)[nH]n1 261.2, H-H in [H][H] 435.4
Formed: S-H in CCc1cc(S)[nH]n1 316.1, C-H in C 438.0
ΔH = 696.6 - 754.1 = -57.5 kJ/mol

CCc1cc([N+](=O)[O-])[nH]n1 + BrBr -> CCBr + O=[N+]([O-])c1cc(Br)n[nH]1
Broken: C-C in CCc1cc([N+](=O)[O-])[nH]n1 459.0, Br-Br in BrBr 192.5
Formed: C-Br in CCBr 296.5, C-Br in O=[N+]([O-])c1cc(Br)n[nH]1 352.7
ΔH = 651.5 - 649.2 = 2.3 kJ/mol

CCc1cc([N+](=O)[O-])n[nH]1 + C -> Cc1cc([N+](=O)[O-])n[nH]1 + CC
Broken: C-C in CCc1cc([N+](=O)[O-])n[nH]1 465.7, C-H in C 438.0
Formed: C-C in Cc1cc([N+](=O)[O-])n[nH]1 471.2, C-H in CC 422.8
ΔH = 903.7 - 894.0 = 9.7 kJ/mol

CN(C)c1cc(-c2ccccc2)n[nH]1 + N -> Nc1cc(-c2ccccc2)n[nH]1 + CNC
Broken: C-N in CN(C)c1cc(-c2ccccc2)n[nH]1 424.6, N-H in N 448.6
Formed: C-N in Nc1cc(-c2ccccc2)n[nH]1 455.5, N-H in CNC 392.6
ΔH = 873.2 - 848.1 = 25.1 kJ/mol